**Proton affinities (computed, isolated molecules, 298.15 K, ±0.02 eV)**

**CCC(=C=O)C(N)=O**

| ion formed | atom | proton affinity (eV) |
| --- | --- | --- |
| CCC(=C=O)C(N)=[OH+] | O | 9.174 |
| CCC(=C=[OH+])C(N)=O | O | 7.011 |

**C1CC2CCC2CO1**

| ion formed | atom | proton affinity (eV) |
| --- | --- | --- |
| C1CC2CCC2C[OH+]1 | O | 8.625 |